Geometry and vibrations (computed, gas phase, Å, at the energy minimum)

**C#Cn1cnc([C@@H](S[C@@H]2CNCOC2)C(C)C)n1, C12H18N4OS**

Frequencies (harmonic, cm-1): 22, 38, 49, 57, 61, 85, 107, 151, 169, 179, 213, 224, 246, 262, 268, 321, 340, 351, 385, 409, 414, 431, 452, 467, 478, 540, 570, 607, 618, 632, 695, 716, 784, 798, 826, 858, 872, 875, 893, 924, 936, 940, 967, 978, 1002, 1020, 1034, 1037, 1101, 1124, 1138, 1145, 1177, 1191, 1198, 1209, 1228, 1240, 1251, 1255, 1261, 1323, 1329, 1347, 1356, 1363, 1369, 1393, 1398, 1404, 1414, 1421, 1424, 1480, 1485, 1493, 1497, 1499, 1500, 1509, 1510, 1521, 1556, 2224, 2976, 3007, 3029, 3031, 3035, 3043, 3066, 3083, 3101, 3106, 3107, 3114, 3129, 3132, 3138, 3272, 3468, 3516
Zero-point energy: 187.2 kcal/mol
Entropy at 298.15 K (vibrations below 60 cm^-1 counted as 60): 575.8 J/(mol K)
Rotational constants (GHz): 0.419, 0.344, 0.229

36
C12H18N4OS
N -0.59 -2.46 2.12
H -4.38 -3.02 -2.34
C -3.87 -2.15 -1.99
H -1.50 -0.68 1.50
H 2.59 3.12 -1.03
H 0.16 2.86 -0.29
C -0.60 -1.01 2.01
H -0.71 -2.87 1.20
C -3.18 1.05 -0.62
C 0.64 -2.92 2.69
H 0.63 -0.80 0.26
H 3.06 1.65 -0.17
H 1.98 -0.70 2.99
H 0.69 -2.56 3.72
H 1.39 0.34 -1.49
C 1.89 -1.08 1.97
H 0.68 3.03 -2.76
C -1.09 1.22 -0.62
O 1.81 -2.50 1.99
H -0.13 1.49 -3.08
C 1.30 1.43 -1.43
C 2.66 2.03 -1.11
C -3.28 -1.18 -1.60
H 0.67 -4.01 2.68
H -4.25 1.19 -0.52
C 0.65 -0.49 1.30
N -2.24 1.89 -0.28
S 0.75 1.33 1.36
H 3.37 1.80 -1.91
N -2.65 -0.08 -1.14
C 0.82 1.94 -2.79
H 2.79 -0.82 1.42
H -0.63 -0.59 3.02
C 0.27 1.78 -0.35
N -1.28 0.03 -1.15
H 1.55 1.72 -3.56

**C#Cn1cnc(C)c1, C6H6N2**

Frequencies (harmonic, cm-1): 105, 131, 143, 267, 326, 430, 530, 549, 557, 616, 670, 682, 716, 743, 838, 972, 1019, 1044, 1069, 1182, 1250, 1303, 1327, 1402, 1431, 1486, 1499, 1533, 1626, 2222, 3050, 3120, 3136, 3266, 3286, 3473
Zero-point energy: 67.2 kcal/mol
Entropy at 298.15 K (vibrations below 60 cm^-1 counted as 60): 353.8 J/(mol K)
Rotational constants (GHz): 7.117, 1.330, 1.129

14
C6H6N2
C 0.97 2.07 1.21
C -0.92 -2.48 -2.38
H 1.68 1.84 2.00
H 1.49 2.58 0.41
C 0.33 0.31 -0.54
C 0.32 0.83 0.72
N -0.42 -0.86 -0.47
H -1.43 -1.81 1.15
C -0.68 -1.72 -1.48
C -0.83 -0.98 0.83
H -1.12 -3.16 -3.17
N -0.41 0.01 1.56
H 0.77 0.63 -1.47
H 0.23 2.75 1.63

**C#Cn1cnc(P(C)C)c1N, C7H10N3P**

Frequencies (harmonic, cm-1): 44, 71, 107, 133, 153, 198, 208, 226, 245, 270, 292, 343, 394, 429, 431, 543, 547, 631, 671, 683, 690, 697, 724, 728, 758, 797, 836, 892, 918, 968, 978, 1155, 1186, 1223, 1258, 1312, 1326, 1349, 1463, 1471, 1472, 1475, 1485, 1537, 1607, 1664, 2216, 3032, 3034, 3124, 3125, 3131, 3131, 3263, 3468, 3530, 3633
Zero-point energy: 101.9 kcal/mol
Entropy at 298.15 K (vibrations below 60 cm^-1 counted as 60): 455.8 J/(mol K)
Rotational constants (GHz): 2.279, 0.564, 0.512

21
C7H10N3P
C -0.69 0.14 -0.95
H 2.46 1.88 0.80
N -0.52 0.03 -2.32
C 2.04 -1.87 1.02
C 2.54 0.88 1.21
H -4.96 0.99 -2.30
N -0.57 0.08 1.31
C 0.15 -0.03 0.11
C -1.80 0.31 0.97
C -4.08 0.81 -1.74
C -3.08 0.59 -1.10
H -1.04 0.72 -2.85
H -2.64 0.47 1.63
N -1.95 0.36 -0.41
H 3.09 -2.09 1.20
H 1.97 0.82 2.14
H 1.53 -1.73 1.97
H 0.45 0.02 -2.56
H 1.60 -2.70 0.48
P 1.92 -0.35 -0.01
H 3.59 0.68 1.42

**C#Cn1cnc2c1CCC2, C8H8N2**

Frequencies (harmonic, cm-1): 96, 121, 132, 200, 250, 366, 432, 533, 546, 559, 606, 617, 671, 679, 731, 775, 812, 839, 904, 913, 1004, 1051, 1065, 1160, 1171, 1214, 1224, 1239, 1284, 1299, 1325, 1350, 1399, 1458, 1490, 1500, 1515, 1523, 1647, 2220, 3040, 3047, 3069, 3092, 3099, 3125, 3263, 3473
Zero-point energy: 90.3 kcal/mol
Entropy at 298.15 K (vibrations below 60 cm^-1 counted as 60): 377.1 J/(mol K)
Rotational constants (GHz): 2.699, 1.143, 0.817

18
C8H8N2
N -0.92 -0.91 -0.83
C -0.74 -2.17 -1.28
C -0.04 -0.14 -0.09
C -0.59 -3.29 -1.68
C -0.66 1.05 0.10
H 1.97 1.28 2.00
H -2.86 -0.46 -1.62
N -1.91 1.08 -0.49
H 2.17 1.66 0.30
H 1.18 -0.94 1.48
C 1.50 1.20 1.03
C -2.03 -0.10 -1.04
C 1.26 -0.28 0.61
C 0.13 1.96 0.98
H 2.07 -0.66 -0.01
H -0.45 -4.28 -2.03
H -0.32 2.04 1.97
H 0.24 2.96 0.58

**C#Cn1cncc1CN, C6H7N3**

Frequencies (harmonic, cm-1): 84, 123, 138, 160, 260, 333, 392, 441, 518, 554, 610, 653, 664, 684, 727, 825, 853, 880, 900, 930, 1101, 1122, 1147, 1200, 1254, 1288, 1324, 1372, 1393, 1423, 1486, 1522, 1612, 1666, 2217, 3058, 3110, 3259, 3266, 3467, 3501, 3586
Zero-point energy: 78.8 kcal/mol
Entropy at 298.15 K (vibrations below 60 cm^-1 counted as 60): 377.0 J/(mol K)
Rotational constants (GHz): 2.215, 1.748, 1.042

16
C6H7N3
H -0.96 -1.00 2.60
N -0.15 2.22 0.34
H 0.42 2.23 1.18
N 0.36 -0.85 -0.35
H 1.11 0.45 -3.63
C -0.45 -0.24 0.61
N 0.34 -2.22 1.40
C -0.44 -1.11 1.66
C 0.90 0.07 -2.66
C -1.08 1.09 0.39
C 0.65 -0.37 -1.57
H -1.79 1.26 1.19
H 0.48 2.12 -0.44
C 0.80 -2.04 0.20
H -1.64 1.09 -0.55
H 1.45 -2.70 -0.35

**C#Cn1cncn1, C4H3N3**

Frequencies (harmonic, cm-1): 142, 164, 425, 521, 573, 627, 641, 678, 692, 869, 911, 960, 1009, 1155, 1228, 1250, 1307, 1402, 1435, 1555, 2229, 3276, 3280, 3472
Zero-point energy: 42.6 kcal/mol
Entropy at 298.15 K (vibrations below 60 cm^-1 counted as 60): 315.7 J/(mol K)
Rotational constants (GHz): 9.992, 2.131, 1.757

10
C4H3N3
H -1.40 0.23 -1.47
C -0.37 -1.32 0.58
C 1.08 1.65 -0.15
N 0.01 -0.12 0.09
C -0.54 0.59 -0.92
N 1.08 0.57 0.60
N 0.11 1.71 -1.10
H -1.06 -3.33 1.37
H 1.82 2.42 -0.01
C -0.74 -2.39 1.00